Calculated conformers (isolated molecules, atoms numbered as in the SMILES, hydrogens last, ±0.1 kcal/mol)

C=CC[C@@H](N)CC=O:

conformer  shape                                                                                      relative energy (kcal/mol)
1          C1-C2-C3-C4 -114°; C2-C3-C4-N5 64°; C3-C4-N5-H15 58°; C3-C4-C6-C7 -67°; C4-C6-C7-O8 -2°    0.00
2          C1-C2-C3-C4 119°; C2-C3-C4-N5 178°; C3-C4-N5-H15 -60°; C3-C4-C6-C7 -64°; C4-C6-C7-O8 -6°   0.06
3          C1-C2-C3-C4 -115°; C2-C3-C4-N5 67°; C3-C4-N5-H15 -50°; C3-C4-C6-C7 -56°; C4-C6-C7-O8 125°  0.75
4          C1-C2-C3-C4 119°; C2-C3-C4-N5 173°; C3-C4-N5-H15 -56°; C3-C4-C6-C7 178°; C4-C6-C7-O8 139°  0.83
5          C1-C2-C3-C4 102°; C2-C3-C4-N5 -65°; C3-C4-N5-H15 53°; C3-C4-C6-C7 66°; C4-C6-C7-O8 5°      0.92

C[C@@H](CCc1ccccc1)OC(=O)CC(C)(C)C:

conformer  shape                                                                                         relative energy (kcal/mol)
1          C1-C2-C3-C4 177°; C2-C3-C4-C5 55°; C3-C4-C5-C6 75°; C1-C2-O11-C12 84°; C2-O11-C12-O13 -2°     0.00
2          C1-C2-C3-C4 179°; C2-C3-C4-C5 60°; C3-C4-C5-C6 79°; C1-C2-O11-C12 82°; C2-O11-C12-O13 0°      0.01
3          C1-C2-C3-C4 -174°; C2-C3-C4-C5 66°; C3-C4-C5-C6 80°; C1-C2-O11-C12 83°; C2-O11-C12-O13 4°     0.08
4          C1-C2-C3-C4 -164°; C2-C3-C4-C5 -61°; C3-C4-C5-C6 -74°; C1-C2-O11-C12 92°; C2-O11-C12-O13 -2°  0.30
5          C1-C2-C3-C4 -177°; C2-C3-C4-C5 -179°; C3-C4-C5-C6 83°; C1-C2-O11-C12 81°; C2-O11-C12-O13 2°   0.63